Bond strengths of C#CC(C=C)OC#N, calculated (gas phase, 298.15 K, from a machine-learned potential, ±0.02 eV):

| bond | radicals formed | bond dissociation enthalpy (eV) |
| --- | --- | --- |
| C-C | [C]#C + C=C[CH]OC#N | 4.634 |
| C-C | C#C[CH]OC#N + vinyl radical ([CH]=C) | 3.901 |
| C-O | C#C[CH]C=C + N#C[O] | 1.793 |
| C-O | C#CC([O])C=C + [C]#N | 4.730 |
| C-H | [C]#CC(C=C)OC#N + hydrogen atom ([H]) | 5.801 |
| C-H | C#C[C](C=C)OC#N + hydrogen atom ([H]) | 3.361 |
| C-H | C#CC([C]=C)OC#N + hydrogen atom ([H]) | 4.806 |
| C-H | [CH]=CC(C#C)OC#N + hydrogen atom ([H]) | 4.850 |